Dissociation curves of NC#CCCl and CS, H···S, computed (gas phase, molecules kept rigid in the shapes that they have in contact, zero with the same shapes far apart, ±0.1 kcal/mol)

distance (Å): energy (kcal/mol)
- 2.21: -3.5
- 2.41: -5.5
- 2.61: -6.0
- 2.81: -5.7
- 3.01: -5.1
- 3.31: -4.1
- 3.61: -3.3
- 4.11: -2.2
- 4.61: -1.5
- 5.61: -0.7
- 6.61: -0.4
- 8.61: -0.1